# Isomers of C6H11NO5S (computed, gas phase, 298.15 K, ±0.2 kcal/mol)

{"isomer": "C[C@H](C[S@](C)=O)OC(=O)C[N+](=O)[O-]", "delta_h_relative_to_the_lowest_isomer_listed_kcal_per_mol": 0.1}
{"isomer": "C[C@H](C[S@@](C)=O)OC(=O)C[N+](=O)[O-]", "delta_h_relative_to_the_lowest_isomer_listed_kcal_per_mol": 0.0}